**Enthalpies of isomers, calculated (gas phase, 298.15 K)**

C10H14N2O (±0.02 eV)

isomer	relative enthalpy (eV)
NC[C@H](Cc1ccncc1)[C@H]1CO1	1.360
NC[C@H](CC=O)c1ccc(N)cc1	0.115
Nc1ccc(C[C@H](N)CC=O)cc1	0.000

C7H9F3O2 (±0.01 eV)

isomer	relative enthalpy (eV)
CC[C@H]1C[C@H](C(F)(F)F)C(=O)O1	0.006
CC[C@H]1C[C@@H](C(F)(F)F)C(=O)O1	0.000

C10H19NS (±0.01 eV)

isomer	relative enthalpy (eV)
C1CC[C@H]2CCSCC[C@H]2NC1	0.080
C1CC[C@H]2CCSCC[C@@H]2NC1	0.000

C5H8NO2P (±0.018 eV)

isomer	relative enthalpy (eV)
C#CN(C(=O)O)P(C)C	0.707
COC(=O)C[P@H]CC#N	0.000

C8H9F3O (±0.01 eV)

isomer	relative enthalpy (eV)
C#C[C@H]1CC[C@@H](OC(F)(F)F)C1	0.010
C#C[C@H]1CC[C@H](OC(F)(F)F)C1	0.000

C13H25N3OS2 (±0.013 eV)

isomer	relative enthalpy (eV)
COCN[C@H]1CC[C@H]2[C@H]3[C@H](SC)NCC[C@@H]3N[C@@H]2S1	0.237
COCN[C@H]1CC[C@H]2[C@@H]3[C@@H](CCN[C@H]3SC)N[C@H]2S1	0.176
COCN[C@H]1CC[C@@H]2[C@H]3[C@H](CCN[C@@H]3SC)N[C@@H]2S1	0.070
COCN[C@H]1CC[C@H]2[C@H]3[C@H](CCN[C@@H]3SC)N[C@@H]2S1	0.000

C12H13F3N2O4S (±0.014 eV)

isomer	relative enthalpy (eV)
NS(=O)(=O)[C@H]1c2cccnc2CC[C@@H](C=O)[C@H]1OC(F)(F)F	0.124
NS(=O)(=O)[C@H]1c2cccnc2CC[C@H](C=O)[C@H]1OC(F)(F)F	0.102
NS(=O)(=O)[C@H]1c2cccnc2CC[C@H](C=O)[C@@H]1OC(F)(F)F	0.000
NS(=O)(=O)[C@H]1c2cccnc2CC[C@@H](C=O)[C@@H]1OC(F)(F)F	0.000

C12H17NO3 (±0.03 eV)

isomer	relative enthalpy (eV)
COCCN(C)C(=O)COc1ccccc1	0.866
COCN(C)C(=O)Cc1ccc(OC)cc1	0.663
COCCC(=O)N(C)COc1ccccc1	0.632
COC(Cc1ccc(N)cc1)(OC)C(C)=O	0.593
CN(COc1ccccc1)C(=O)CCCO	0.208
COCC[C@H](C)OC(=O)Cc1ccncc1	0.156
COCCC(=O)O[C@H](C)Cc1ccncc1	0.134
COc1ccc(CNC(=O)CCCO)cc1	0.000